# Bond strengths of FC=CP (calculated, gas phase, 298.15 K, ±0.016 eV)

bond: radicals formed, bond dissociation enthalpy (eV)
- C-F: [F] + [CH]=CP, 5.320
- C-H: F[C]=CP + [H], 4.832
- C-H: FC=[C]P + [H], 4.734
- C-P: [CH]=CF + [PH2], 3.711
- P-H: FC=C[PH] + [H], 3.293